Conformers of O=C(OC1(C(F)(F)F)CCCCC1)[C@H]1NC[C@H]2OCCC[C@@H]2S1, computed (isolated molecules, atoms numbered as in the SMILES, hydrogens last, ±0.1 kcal/mol)

conformer: shape | ΔE (kcal/mol)
- 1: O1-C2-O3-C4 6°; C2-O3-C4-C5 -85°; O3-C4-C5-F6 -173°; O1-C2-C14-N15 156° | 0.00
- 2: O1-C2-O3-C4 6°; C2-O3-C4-C5 -85°; O3-C4-C5-F6 -53°; O1-C2-C14-N15 156° | 0.02
- 3: O1-C2-O3-C4 -7°; C2-O3-C4-C5 -177°; O3-C4-C5-F6 -179°; O1-C2-C14-N15 -29° | 1.69
- 4: O1-C2-O3-C4 -10°; C2-O3-C4-C5 87°; O3-C4-C5-F6 175°; O1-C2-C14-N15 -28° | 3.26
- 5: O1-C2-O3-C4 -6°; C2-O3-C4-C5 -177°; O3-C4-C5-F6 -60°; O1-C2-C14-N15 -21° | 3.34